**Computed reaction enthalpies from bond strengths (isolated molecules, 298.15 K, bond dissociation enthalpies in kJ/mol, machine-learned potential, ±1.8 kJ/mol)**

CCN=C=N + hydrogen bromide (Br) → bromomethane (CBr) + CN=C=N
Broken: C-C in CCN=C=N 347.9, Br-H in hydrogen bromide (Br) 364.7
Formed: C-Br in bromomethane (CBr) 293.5, C-H in CN=C=N 390.3
ΔH = 712.6 - 683.8 = 28.8 kJ/mol

CCC(F)(F)F + chloromethane (CCl) → ethane (CC) + FC(F)(F)CCl
Broken: C-C in CCC(F)(F)F 392.8, C-Cl in chloromethane (CCl) 349.7
Formed: C-C in ethane (CC) 376.5, C-Cl in FC(F)(F)CCl 345.5
ΔH = 742.5 - 722.0 = 20.5 kJ/mol